Conformers of C[Si](C)(C)[C@H]1C[C@@H](NC(=O)c2ccc([N+](=O)[O-])cc2)[C@@H]1C(F)F (computed, isolated molecules, atoms numbered as in the SMILES, hydrogens last, machine-learned potential, ±0.4 kJ/mol)

| conformer | shape | ΔE (kJ/mol) |
| --- | --- | --- |
| 1 | C1-Si2-C5-C6 172°; C6-C7-N8-C9 171°; C7-N8-C9-O10 4°; N8-C9-C11-C12 157°; C13-C14-N15-O16 0° | 0.00 |
| 2 | C1-Si2-C5-C6 61°; C6-C7-N8-C9 175°; C7-N8-C9-O10 -2°; N8-C9-C11-C12 26°; C13-C14-N15-O16 0° | 0.52 |
| 3 | C1-Si2-C5-C6 -180°; C6-C7-N8-C9 -107°; C7-N8-C9-O10 -5°; N8-C9-C11-C12 -156°; C13-C14-N15-O16 -179° | 7.36 |
| 4 | C1-Si2-C5-C6 -173°; C6-C7-N8-C9 -66°; C7-N8-C9-O10 6°; N8-C9-C11-C12 -24°; C13-C14-N15-O16 179° | 7.39 |
| 5 | C1-Si2-C5-C6 -168°; C6-C7-N8-C9 -65°; C7-N8-C9-O10 5°; N8-C9-C11-C12 -156°; C13-C14-N15-O16 0° | 8.64 |